# Calculated conformers (gas phase, atoms numbered as in the SMILES, hydrogens last, ±0.4 kJ/mol)

## COC/C=C\N(C)CF

| conformer | shape | ΔE (kJ/mol) |
| --- | --- | --- |
| 1 | C1-O2-C3-C4 -64°; O2-C3-C4-C5 -78°; C4-C5-N6-C7 -153°; C5-N6-C8-F9 -81° | 0.00 |
| 2 | C1-O2-C3-C4 -64°; O2-C3-C4-C5 -69°; C4-C5-N6-C7 -13°; C5-N6-C8-F9 82° | 1.49 |
| 3 | C1-O2-C3-C4 -72°; O2-C3-C4-C5 139°; C4-C5-N6-C7 -147°; C5-N6-C8-F9 -81° | 5.23 |
| 4 | C1-O2-C3-C4 -63°; O2-C3-C4-C5 -92°; C4-C5-N6-C7 54°; C5-N6-C8-F9 -75° | 7.53 |
| 5 | C1-O2-C3-C4 -173°; O2-C3-C4-C5 -123°; C4-C5-N6-C7 13°; C5-N6-C8-F9 -80° | 9.54 |

## COC/C=C/N(C)CNC(C)=O

| conformer | shape | ΔE (kJ/mol) |
| --- | --- | --- |
| 1 | C1-O2-C3-C4 68°; O2-C3-C4-C5 -114°; C4-C5-N6-C7 7°; C5-N6-C8-N9 -75°; N6-C8-N9-C10 -97° | 0.00 |
| 2 | C1-O2-C3-C4 -70°; O2-C3-C4-C5 117°; C4-C5-N6-C7 8°; C5-N6-C8-N9 -74°; N6-C8-N9-C10 -96° | 0.61 |
| 3 | C1-O2-C3-C4 -177°; O2-C3-C4-C5 -117°; C4-C5-N6-C7 -152°; C5-N6-C8-N9 -68°; N6-C8-N9-C10 -95° | 2.23 |
| 4 | C1-O2-C3-C4 -69°; O2-C3-C4-C5 -107°; C4-C5-N6-C7 -8°; C5-N6-C8-N9 73°; N6-C8-N9-C10 95° | 3.84 |